Proton affinities, calculated (isolated molecules, 298.15 K, ±0.5 kcal/mol):

COc1cccc2c(C(F)F)c3cnncc3cc12:

ion formed,atom,proton affinity (kcal/mol)
COc1cccc2c(C(F)F)c3c[nH+]ncc3cc12,N,233.4
COc1cccc2c(C(F)F)c3cn[nH+]cc3cc12,N,232.5
C[OH+]c1cccc2c(C(F)F)c3cnncc3cc12,O,178.4

COc1c[nH]c2cc(F)ccc12:

ion formed,atom,proton affinity (kcal/mol)
C[OH+]c1c[nH]c2cc(F)ccc12,O,188.6

NC(=O)c1ccnc(CO)n1:

ion formed,atom,proton affinity (kcal/mol)
NC(=O)c1cc[nH+]c(CO)n1,N,217.4
NC(=O)c1ccnc(CO)[nH+]1,N,217.1
NC(=[OH+])c1ccnc(CO)n1,O,206.9